A distorted molecule: calculated positions (bohr) and forces (hartree/bohr, ±0.00018); atoms in the order of the SMILES, hydrogens last

N#Cc1cccc(/C=C\[SiH3])c1

Energy above the relaxed shape: 0.0190 hartree

atom x y z Fx Fy Fz
N1 6.717 -6.440 -0.473 0.0006 -0.0004 -0.0001
C2 4.933 -5.215 -0.151 -0.0008 0.0005 0.0001
C3 2.720 -3.698 0.247 0.0002 0.0002 -0.0001
C4 1.190 -4.133 2.352 -0.0001 0.0004 -0.0006
C5 -0.959 -2.670 2.693 0.0005 0.0001 -0.0005
C6 -1.561 -0.775 0.975 -0.0004 -0.0004 0.0005
C7 -0.016 -0.295 -1.112 0.0003 -0.0002 -0.0004
C8 -0.577 1.714 -2.947 0.0001 -0.0005 0.0006
C9 -1.635 3.969 -2.447 -0.0015 0.0003 0.0010
Si10 -2.461 5.366 0.676 -0.0454 -0.0128 0.0128
C11 2.114 -1.805 -1.481 -0.0001 -0.0002 0.0005
H12 1.676 -5.612 3.670 0.0001 -0.0003 0.0003
H13 -2.179 -3.019 4.290 -0.0003 0.0000 0.0003
H14 -3.285 0.292 1.224 -0.0002 0.0003 0.0000
H15 -0.016 1.293 -4.876 0.0001 0.0003 0.0002
H16 -1.910 5.190 -4.073 -0.0004 0.0004 0.0003
H17 -2.330 8.139 0.428 -0.0017 -0.0008 0.0004
H18 -5.571 4.544 1.619 0.0509 0.0135 -0.0153
H19 -0.687 4.512 2.650 -0.0020 -0.0003 0.0001
H20 3.319 -1.497 -3.102 0.0001 -0.0001 -0.0002